## Conformers, calculated (isolated molecules, atoms numbered as in the SMILES, hydrogens last, ±0.1 kcal/mol)

### CP(C)[C@H]1CCC[C@H]2C[C@H]3SNC[C@]3(C(=O)O)[C@@H]2C1

conformer: shape | relative energy (kcal/mol)
1: C1-P2-C4-C5 73°; C13-C14-C15-O16 -158°; C14-C15-O17-H40 12° | 0.00
2: C1-P2-C4-C5 59°; C13-C14-C15-O16 -158°; C14-C15-O17-H40 12° | 0.62
3: C1-P2-C4-C5 174°; C13-C14-C15-O16 -178°; C14-C15-O17-H40 179° | 0.85
4: C1-P2-C4-C5 -68°; C13-C14-C15-O16 -8°; C14-C15-O17-H40 179° | 1.20
5: C1-P2-C4-C5 175°; C13-C14-C15-O16 -89°; C14-C15-O17-H40 -2° | 1.77

### CP(C)[C@H]1CCC[C@H]2C[C@@H]3SNC[C@]3(C(=O)O)[C@H]2C1

1: C1-P2-C4-C5 60°; C13-C14-C15-O16 -35°; C14-C15-O17-H40 176° | 0.00
2: C1-P2-C4-C5 160°; C13-C14-C15-O16 -33°; C14-C15-O17-H40 176° | 0.50
3: C1-P2-C4-C5 66°; C13-C14-C15-O16 -21°; C14-C15-O17-H40 179° | 1.38
4: C1-P2-C4-C5 40°; C13-C14-C15-O16 128°; C14-C15-O17-H40 -177° | 1.40
5: C1-P2-C4-C5 -85°; C13-C14-C15-O16 -30°; C14-C15-O17-H40 179° | 2.54

### CP(C)[C@H]1CCC[C@H]2CC[C@H]3CCO[C@@H]3CC[C@@H]21

1: C1-P2-C4-C5 52°; P2 on C4 equatorial; C9 on C8 equatorial; C17 on C18 equatorial | 0.00
2: C1-P2-C4-C5 46°; P2 on C4 equatorial; C9 on C8 equatorial; C17 on C18 equatorial | 0.33
3: C1-P2-C4-C5 44°; P2 on C4 equatorial; C9 on C8 equatorial; C17 on C18 equatorial | 0.47
4: C1-P2-C4-C5 -61°; P2 on C4 equatorial; C9 on C8 equatorial; C17 on C18 equatorial | 0.99
5: C1-P2-C4-C5 152°; P2 on C4 equatorial; C9 on C8 equatorial; C17 on C18 equatorial | 1.15

### CP(C)[C@H]1CCC[C@H]2CC[C@@H]3CCO[C@@H]3CC[C@H]21

1: C1-P2-C4-C5 175°; P2 on C4 equatorial; C9 on C8 equatorial; C17 on C18 axial | 0.00
2: C1-P2-C4-C5 -26°; P2 on C4 equatorial; C9 on C8 equatorial; C17 on C18 axial | 1.53
3: C1-P2-C4-C5 177°; P2 on C4 equatorial; C9 on C8 equatorial; C17 on C18 axial | 3.39
4: C1-P2-C4-C5 -72°; P2 on C4 equatorial; C9 on C8 equatorial; C17 on C18 axial | 3.67
5: C1-P2-C4-C5 75°; P2 on C4 equatorial; C9 on C8 equatorial; C17 on C18 axial | 4.86

### CP(C)[C@H]1CCC[C@H]2CCC[C@@H]21

1: C1-P2-C4-C5 156°; P2 on C4 equatorial; C9 on C8 equatorial; C11 on C12 equatorial | 0.00
2: C1-P2-C4-C5 -90°; P2 on C4 equatorial; C9 on C8 equatorial; C11 on C12 equatorial | 1.38
3: C1-P2-C4-C5 176° | 5.29
4: C1-P2-C4-C5 -66° | 6.99

### CP(C)[C@H]1CCC[C@@H]2CCC[C@H]21

1: C1-P2-C4-C5 48°; P2 on C4 axial; C9 on C8 equatorial; C11 on C12 equatorial | 0.00
2: C1-P2-C4-C5 70°; P2 on C4 axial; C9 on C8 equatorial; C11 on C12 equatorial | 2.70
3: C1-P2-C4-C5 157°; P2 on C4 axial; C9 on C8 equatorial; C11 on C12 equatorial | 4.09
4: C1-P2-C4-C5 55° | 4.57
5: C1-P2-C4-C5 46° | 6.32